**Bond lengths and angles (calculated, isolated molecules, atoms numbered as in the SMILES, hydrogens last)**

CC(C)c1cc(S)no1

| bond | length (Å) |
| --- | --- |
| C1-C2 | 1.528 |
| C2-C3 | 1.528 |
| C2-C4 | 1.491 |
| C4:C5 | 1.356 |
| C5:C6 | 1.422 |
| C6-S7 | 1.746 |
| C6:N8 | 1.309 |
| N8:O9 | 1.402 |
| O9:C4 | 1.344 |

| angle | value (degrees) |
| --- | --- |
| C1-C2-C3 | 111.0 |
| C1-C2-C4 | 110.8 |
| C3-C2-C4 | 110.7 |
| C2-C4-C5 | 133.2 |
| C2-C4-O9 | 116.8 |
| C5-C4-O9 | 110.0 |
| C4-C5-C6 | 103.5 |
| C5-C6-S7 | 126.1 |
| C5-C6-N8 | 112.3 |
| S7-C6-N8 | 121.6 |
| C6-N8-O9 | 105.0 |
| N8-O9-C4 | 109.2 |

CCc1cc(-c2ccccc2)on1

| bond | length (Å) |
| --- | --- |
| C1-C2 | 1.527 |
| C2-C3 | 1.492 |
| C3:C4 | 1.422 |
| C4:C5 | 1.360 |
| C5-C6 | 1.459 |
| C6:C7 | 1.396 |
| C7:C8 | 1.389 |
| C8:C9 | 1.390 |
| C9:C10 | 1.392 |
| C10:C11 | 1.387 |
| C5:O12 | 1.346 |
| O12:N13 | 1.395 |
| N13:C3 | 1.310 |
| C11:C6 | 1.397 |

| angle | value (degrees) |
| --- | --- |
| C1-C2-C3 | 112.0 |
| C2-C3-C4 | 128.4 |
| C2-C3-N13 | 120.2 |
| C4-C3-N13 | 111.4 |
| C3-C4-C5 | 104.1 |
| C4-C5-C6 | 133.5 |
| C4-C5-O12 | 109.5 |
| C6-C5-O12 | 117.1 |
| C5-C6-C7 | 120.5 |
| C5-C6-C11 | 120.1 |
| C7-C6-C11 | 119.4 |
| C6-C7-C8 | 120.1 |
| C7-C8-C9 | 120.3 |
| C8-C9-C10 | 119.7 |

CCc1cc(C(C)(C)C)no1

| bond | length (Å) |
| --- | --- |
| C1-C2 | 1.527 |
| C2-C3 | 1.486 |
| C3:C4 | 1.354 |
| C4:C5 | 1.427 |
| C5-C6 | 1.505 |
| C6-C7 | 1.531 |
| C6-C8 | 1.531 |
| C6-C9 | 1.525 |
| C5:N10 | 1.308 |
| N10:O11 | 1.399 |
| O11:C3 | 1.345 |

| angle | value (degrees) |
| --- | --- |
| C1-C2-C3 | 112.4 |
| C2-C3-C4 | 133.7 |
| C2-C3-O11 | 116.6 |
| C4-C3-O11 | 109.7 |
| C3-C4-C5 | 104.3 |
| C4-C5-C6 | 127.5 |
| C4-C5-N10 | 111.1 |
| C6-C5-N10 | 121.4 |
| C5-C6-C7 | 108.6 |
| C5-C6-C8 | 108.8 |
| C5-C6-C9 | 110.8 |
| C7-C6-C8 | 109.4 |
| C7-C6-C9 | 109.7 |
| C8-C6-C9 | 109.6 |

CCc1cc(C=O)on1

| bond | length (Å) |
| --- | --- |
| C1-C2 | 1.526 |
| C2-C3 | 1.492 |
| C3:C4 | 1.421 |
| C4:C5 | 1.357 |
| C5-C6 | 1.469 |
| C6=O7 | 1.209 |
| C5:O8 | 1.346 |
| O8:N9 | 1.387 |
| N9:C3 | 1.314 |

| angle | value (degrees) |
| --- | --- |
| C1-C2-C3 | 111.9 |
| C2-C3-C4 | 128.6 |
| C2-C3-N9 | 120.2 |
| C4-C3-N9 | 111.2 |
| C3-C4-C5 | 103.6 |
| C4-C5-C6 | 133.1 |
| C4-C5-O8 | 110.4 |
| C6-C5-O8 | 116.6 |
| C5-C6-O7 | 122.5 |
| C5-O8-N9 | 108.4 |
| O8-N9-C3 | 106.4 |

CCc1cc(CN)on1

| bond | length (Å) |
| --- | --- |
| C1-C2 | 1.526 |
| C2-C3 | 1.492 |
| C3:C4 | 1.426 |
| C4:C5 | 1.355 |
| C5-C6 | 1.492 |
| C6-N7 | 1.460 |
| C5:O8 | 1.345 |
| O8:N9 | 1.398 |
| N9:C3 | 1.308 |

| angle | value (degrees) |
| --- | --- |
| C1-C2-C3 | 112.0 |
| C2-C3-C4 | 128.5 |
| C2-C3-N9 | 120.2 |
| C4-C3-N9 | 111.3 |
| C3-C4-C5 | 104.1 |
| C4-C5-C6 | 133.9 |
| C4-C5-O8 | 109.7 |
| C6-C5-O8 | 116.3 |
| C5-C6-N7 | 114.9 |
| C5-O8-N9 | 109.0 |
| O8-N9-C3 | 105.9 |